Vibrations, calculated (gas phase, harmonic)

**C=C(C)COC(=O)/C=C/[Si](C)(C)C, C10H18O2Si**

Frequencies (harmonic, cm-1): 16, 37, 46, 54, 77, 104, 126, 150, 168, 171, 172, 179, 191, 192, 214, 234, 267, 291, 310, 384, 404, 457, 551, 618, 668, 678, 702, 704, 708, 724, 746, 774, 800, 854, 862, 870, 877, 890, 929, 962, 986, 1003, 1028, 1039, 1062, 1087, 1196, 1259, 1262, 1289, 1289, 1297, 1324, 1340, 1400, 1420, 1458, 1459, 1460, 1461, 1470, 1471, 1479, 1486, 1502, 1508, 1656, 1713, 1779, 3029, 3029, 3030, 3036, 3055, 3102, 3111, 3112, 3113, 3114, 3115, 3116, 3116, 3117, 3134, 3146, 3179, 3236
Zero-point energy: 161.9 kcal/mol
Entropy at 298.15 K (vibrations below 60 cm^-1 counted as 60): 568.6 J/(mol K)
Rotational constants (GHz): 1.569, 0.228, 0.219

**C=C(C)COC(=O)/C=C\[Si](C)(C)C, C10H18O2Si**

Frequencies (harmonic, cm-1): 17, 37, 56, 66, 94, 123, 128, 135, 148, 158, 176, 183, 203, 218, 220, 222, 270, 312, 372, 396, 432, 503, 565, 589, 630, 673, 685, 700, 710, 724, 743, 784, 797, 840, 855, 872, 872, 881, 930, 959, 981, 1003, 1022, 1034, 1063, 1086, 1190, 1247, 1264, 1282, 1284, 1292, 1327, 1388, 1414, 1422, 1455, 1459, 1462, 1466, 1466, 1475, 1484, 1486, 1502, 1508, 1644, 1713, 1768, 3023, 3030, 3030, 3036, 3054, 3101, 3104, 3105, 3106, 3108, 3109, 3117, 3134, 3144, 3144, 3147, 3178, 3237
Zero-point energy: 162.1 kcal/mol
Entropy at 298.15 K (vibrations below 60 cm^-1 counted as 60): 561.2 J/(mol K)
Rotational constants (GHz): 1.850, 0.262, 0.255

**CCC[C@@H](Br)C#N, C5H8BrN**

Frequencies (harmonic, cm-1): 80, 96, 127, 152, 233, 249, 284, 360, 450, 559, 719, 754, 848, 911, 947, 1053, 1083, 1122, 1141, 1205, 1260, 1317, 1336, 1364, 1401, 1422, 1493, 1503, 1510, 1518, 2290, 3034, 3040, 3055, 3076, 3103, 3115, 3121, 3126
Zero-point energy: 76.4 kcal/mol
Entropy at 298.15 K (vibrations below 60 cm^-1 counted as 60): 388.5 J/(mol K)
Rotational constants (GHz): 2.599, 0.907, 0.699